Computed isomers of C6H8F2O4S (isolated molecules, 298.15 K, ±1 kJ/mol)

| isomer | enthalpy above the lowest of these (kJ/mol) |
| --- | --- |
| CS(=O)(=O)[C@H]1COC(=O)[C@@H]1C(F)F | 0 |
| CS(=O)(=O)[C@H]1COC(=O)[C@H]1C(F)F | 20 |